Computed conformers (gas phase, atoms numbered as in the SMILES, hydrogens last, ±0.004 eV)

CC#CCOC(=O)OCc1ccco1:

{"conformer": "1", "shape": "C3-C4-O5-C6 -78°; C4-O5-C6-O7 -4°; O5-C6-O8-C9 -177°; C6-O8-C9-C10 80°; O8-C9-C10-C11 -92°", "relative_energy_ev": 0.000}
{"conformer": "2", "shape": "C3-C4-O5-C6 79°; C4-O5-C6-O7 6°; O5-C6-O8-C9 177°; C6-O8-C9-C10 -79°; O8-C9-C10-C11 92°", "relative_energy_ev": 0.000}
{"conformer": "3", "shape": "C3-C4-O5-C6 81°; C4-O5-C6-O7 5°; O5-C6-O8-C9 -175°; C6-O8-C9-C10 81°; O8-C9-C10-C11 -95°", "relative_energy_ev": 0.001}
{"conformer": "4", "shape": "C3-C4-O5-C6 -179°; C4-O5-C6-O7 0°; O5-C6-O8-C9 -176°; C6-O8-C9-C10 80°; O8-C9-C10-C11 -91°", "relative_energy_ev": 0.007}
{"conformer": "5", "shape": "C3-C4-O5-C6 177°; C4-O5-C6-O7 0°; O5-C6-O8-C9 176°; C6-O8-C9-C10 -80°; O8-C9-C10-C11 92°", "relative_energy_ev": 0.008}

C#CCC[C@](N)(C#N)c1ccc(Cl)cc1:

{"conformer": "1", "shape": "C2-C3-C4-C5 180°; C3-C4-C5-N6 -180°; C4-C5-N6-H21 -60°; C4-C5-C9-C10 -71°", "relative_energy_ev": 0.000}
{"conformer": "2", "shape": "C2-C3-C4-C5 -68°; C3-C4-C5-N6 72°; C4-C5-N6-H21 -55°; C4-C5-C9-C10 -83°", "relative_energy_ev": 0.016}
{"conformer": "3", "shape": "C2-C3-C4-C5 176°; C3-C4-C5-N6 -63°; C4-C5-N6-H21 -177°; C4-C5-C9-C10 -98°", "relative_energy_ev": 0.032}
{"conformer": "4", "shape": "C2-C3-C4-C5 177°; C3-C4-C5-N6 60°; C4-C5-N6-H21 -66°; C4-C5-C9-C10 -81°", "relative_energy_ev": 0.034}
{"conformer": "5", "shape": "C2-C3-C4-C5 77°; C3-C4-C5-N6 178°; C4-C5-N6-H21 -63°; C4-C5-C9-C10 108°", "relative_energy_ev": 0.036}

O[C@H]1C=CCC[C@H]1CF:

{"conformer": "1", "shape": "H10-O1-C2-C3 -40°; C6-C7-C8-F9 -65°", "relative_energy_ev": 0.000}
{"conformer": "2", "shape": "H10-O1-C2-C3 49°; C6-C7-C8-F9 -177°", "relative_energy_ev": 0.031}
{"conformer": "3", "shape": "H10-O1-C2-C3 60°; C6-C7-C8-F9 -55°", "relative_energy_ev": 0.071}
{"conformer": "4", "shape": "H10-O1-C2-C3 -167°; C6-C7-C8-F9 61°", "relative_energy_ev": 0.072}
{"conformer": "5", "shape": "H10-O1-C2-C3 -50°; C6-C7-C8-F9 76°", "relative_energy_ev": 0.096}

O[C@H]1C=CCC[C@@H]1CF:

{"conformer": "1", "shape": "H10-O1-C2-C3 -174°; C6-C7-C8-F9 -178°", "relative_energy_ev": 0.000}
{"conformer": "2", "shape": "H10-O1-C2-C3 57°; C6-C7-C8-F9 62°", "relative_energy_ev": 0.046}
{"conformer": "3", "shape": "H10-O1-C2-C3 -45°; C6-C7-C8-F9 57°", "relative_energy_ev": 0.060}
{"conformer": "4", "shape": "H10-O1-C2-C3 159°; C6-C7-C8-F9 62°", "relative_energy_ev": 0.087}
{"conformer": "5", "shape": "H10-O1-C2-C3 168°; C6-C7-C8-F9 58°", "relative_energy_ev": 0.103}

COCOc1cccc(C)c1:

{"conformer": "1", "shape": "C1-O2-C3-O4 -64°; O2-C3-O4-C5 -75°; C3-O4-C5-C6 12°", "relative_energy_ev": 0.000}
{"conformer": "2", "shape": "C1-O2-C3-O4 -64°; O2-C3-O4-C5 -75°; C3-O4-C5-C6 -167°", "relative_energy_ev": 0.001}
{"conformer": "3", "shape": "C1-O2-C3-O4 68°; O2-C3-O4-C5 -178°; C3-O4-C5-C6 -4°", "relative_energy_ev": 0.096}
{"conformer": "4", "shape": "C1-O2-C3-O4 -68°; O2-C3-O4-C5 175°; C3-O4-C5-C6 -174°", "relative_energy_ev": 0.098}
{"conformer": "5", "shape": "C1-O2-C3-O4 68°; O2-C3-O4-C5 -178°; C3-O4-C5-C6 176°", "relative_energy_ev": 0.100}

CC(C)(C)CNC(=O)CCc1ccccc1:

{"conformer": "1", "shape": "C1-C2-C5-N6 69°; C2-C5-N6-C7 -99°; C5-N6-C7-O8 3°; N6-C7-C9-C10 -118°; C7-C9-C10-C11 65°", "relative_energy_ev": 0.000}
{"conformer": "2", "shape": "C1-C2-C5-N6 -60°; C2-C5-N6-C7 -105°; C5-N6-C7-O8 7°; N6-C7-C9-C10 114°; C7-C9-C10-C11 -62°", "relative_energy_ev": 0.023}
{"conformer": "3", "shape": "C1-C2-C5-N6 60°; C2-C5-N6-C7 103°; C5-N6-C7-O8 -4°; N6-C7-C9-C10 -124°; C7-C9-C10-C11 65°", "relative_energy_ev": 0.024}
{"conformer": "4", "shape": "C1-C2-C5-N6 60°; C2-C5-N6-C7 -104°; C5-N6-C7-O8 -2°; N6-C7-C9-C10 -38°; C7-C9-C10-C11 -53°", "relative_energy_ev": 0.073}
{"conformer": "5", "shape": "C1-C2-C5-N6 -61°; C2-C5-N6-C7 101°; C5-N6-C7-O8 0°; N6-C7-C9-C10 178°; C7-C9-C10-C11 -179°", "relative_energy_ev": 0.091}